Calculated positions (Å), relaxed positions (Å), forces (eV/Å, ±0.009) and work on the way back, half of force times distance (eV), a distorted molecule. Atoms in the order of the SMILES, hydrogens last

**O=[N+]([O-])OCCCl**

atom	x (Å)	y (Å)	z (Å)	x0 (Å)	y0 (Å)	z0 (Å)	Fx (eV/Å)	Fy (eV/Å)	Fz (eV/Å)	work (eV)
O1	0.752	0.306	-2.793	0.822	0.309	-2.850	3.653	0.649	-5.138	0.275
N2	0.119	0.245	-1.857	0.138	0.224	-1.874	-1.017	-0.306	2.912	-0.031
O3	-0.967	-0.228	-1.751	-0.973	-0.224	-1.745	-1.607	-0.232	1.341	0.008
O4	0.829	0.767	-0.725	0.772	0.742	-0.724	-1.672	-0.451	0.731	0.054
C5	-0.016	0.648	0.449	-0.026	0.645	0.468	1.878	-0.782	1.164	0.003
C6	0.056	-0.825	1.043	0.052	-0.747	1.058	-1.995	2.742	0.133	0.112
Cl7	-0.859	-0.748	2.643	-0.828	-0.744	2.604	0.526	-0.208	-1.057	0.028
H8	-0.998	1.001	0.249	-1.053	0.932	0.262	-0.808	-0.059	-0.219	0.023
H9	0.467	1.357	1.145	0.433	1.371	1.132	-0.246	-0.504	-0.182	0.002
H10	-0.417	-1.532	0.389	-0.418	-1.481	0.413	-0.172	-0.302	-0.017	-0.008
H11	1.049	-1.040	1.272	1.080	-1.026	1.260	1.461	-0.546	0.330	0.017

Sum of the work: 0.483 eV. Energy above the relaxed shape: 0.477 eV